# Enthalpies of homolysis (computed, isolated molecules, 298.15 K, ±2 kJ/mol)

## CC(=O)Oc1ncccc1F

bond	radicals formed	enthalpy of homolysis (kJ/mol)
C-F	CC(=O)Oc1[c]cccn1 + fluorine atom ([F])	521.4
C-H	CC(=O)Oc1ncc[c]c1F + hydrogen atom ([H])	482.1
C-H	CC(=O)Oc1nc[c]cc1F + hydrogen atom ([H])	477.9
C-H	CC(=O)Oc1n[c]ccc1F + hydrogen atom ([H])	458.0
C-H	[CH2]C(=O)Oc1ncccc1F + hydrogen atom ([H])	413.2
C-O	CC([O])=O + Fc1[c]nccc1	407.8
C-C	methyl radical ([CH3]) + O=[C]Oc1ncccc1F	394.5
C-O	acetyl radical (C[C]=O) + [O]c1ncccc1F	331.6

## CC(=O)Oc1ncccc1N(C)C

bond	radicals formed	enthalpy of homolysis (kJ/mol)
C-H	CC(=O)Oc1nc[c]cc1N(C)C + hydrogen atom ([H])	474.4
C-H	CC(=O)Oc1ncc[c]c1N(C)C + hydrogen atom ([H])	469.7
C-H	CC(=O)Oc1n[c]ccc1N(C)C + hydrogen atom ([H])	456.8
C-H	[CH2]C(=O)Oc1ncccc1N(C)C + hydrogen atom ([H])	413.2
C-N	CC(=O)Oc1[c]cccn1 + C[N]C	398.3
C-O	CC([O])=O + CN(C)c1[c]nccc1	397.5
C-C	methyl radical ([CH3]) + CN(C)c1cccnc1O[C]=O	390.8
C-H	[CH2]N(C)c1cccnc1OC(C)=O + hydrogen atom ([H])	384.0
C-O	acetyl radical (C[C]=O) + CN(C)c1cccnc1[O]	294.0
C-N	C[N]c1cccnc1OC(C)=O + methyl radical ([CH3])	290.9

## CC(=O)Oc1ncccc1O

bond	radicals formed	enthalpy of homolysis (kJ/mol)
C-H	CC(=O)Oc1ncc[c]c1O + hydrogen atom ([H])	480.3
C-H	CC(=O)Oc1nc[c]cc1O + hydrogen atom ([H])	476.7
C-O	CC(=O)Oc1[c]cccn1 + hydroxyl radical ([OH])	475.9
C-H	CC(=O)Oc1n[c]ccc1O + hydrogen atom ([H])	457.3
C-O	CC([O])=O + Oc1[c]nccc1	413.0
C-H	[CH2]C(=O)Oc1ncccc1O + hydrogen atom ([H])	412.3
C-C	methyl radical ([CH3]) + O=[C]Oc1ncccc1O	392.0
O-H	CC(=O)Oc1ncccc1[O] + hydrogen atom ([H])	372.7
C-O	acetyl radical (C[C]=O) + [O]c1ncccc1O	298.4

## CC(=O)Oc1ncccc1S(C)(=O)=O

bond	radicals formed	enthalpy of homolysis (kJ/mol)
C-H	CC(=O)Oc1nc[c]cc1S(C)(=O)=O + hydrogen atom ([H])	480.3
C-H	CC(=O)Oc1ncc[c]c1S(C)(=O)=O + hydrogen atom ([H])	477.0
C-H	CC(=O)Oc1n[c]ccc1S(C)(=O)=O + hydrogen atom ([H])	453.8
C-H	[CH2]S(=O)(=O)c1cccnc1OC(C)=O + hydrogen atom ([H])	435.7
C-O	CC([O])=O + CS(=O)(=O)c1[c]nccc1	416.6
C-H	[CH2]C(=O)Oc1ncccc1S(C)(=O)=O + hydrogen atom ([H])	416.3
C-C	methyl radical ([CH3]) + CS(=O)(=O)c1cccnc1O[C]=O	397.6
C-S	CC(=O)Oc1[c]cccn1 + C[S](=O)=O	346.6
C-O	acetyl radical (C[C]=O) + CS(=O)(=O)c1cccnc1[O]	345.6
C-S	CC(=O)Oc1ncccc1[S](=O)=O + methyl radical ([CH3])	306.3

## CC(=O)c1cccnc1-c1ccccc1

bond	radicals formed	enthalpy of homolysis (kJ/mol)
C-H	CC(=O)c1c[c]cnc1-c1ccccc1 + hydrogen atom ([H])	475.8
C-H	CC(=O)c1[c]ccnc1-c1ccccc1 + hydrogen atom ([H])	473.8
C-H	CC(=O)c1cccnc1-c1cc[c]cc1 + hydrogen atom ([H])	472.4
C-H	CC(=O)c1cccnc1-c1c[c]ccc1 + hydrogen atom ([H])	471.5
C-H	CC(=O)c1cccnc1-c1[c]cccc1 + hydrogen atom ([H])	470.4
C-C	CC(=O)c1[c]nccc1 + phenyl radical ([c]1ccccc1)	457.5
C-H	CC(=O)c1cc[c]nc1-c1ccccc1 + hydrogen atom ([H])	448.7
C-H	[CH2]C(=O)c1cccnc1-c1ccccc1 + hydrogen atom ([H])	397.4
C-C	acetyl radical (C[C]=O) + [c]1cccnc1-c1ccccc1	388.0
C-C	methyl radical ([CH3]) + O=[C]c1cccnc1-c1ccccc1	349.7

## CC(=O)c1cccnc1Br

bond	radicals formed	enthalpy of homolysis (kJ/mol)
C-H	CC(=O)c1c[c]cnc1Br + hydrogen atom ([H])	478.0
C-H	CC(=O)c1[c]ccnc1Br + hydrogen atom ([H])	476.9
C-H	CC(=O)c1cc[c]nc1Br + hydrogen atom ([H])	454.0
C-H	[CH2]C(=O)c1cccnc1Br + hydrogen atom ([H])	396.9
C-C	acetyl radical (C[C]=O) + Brc1[c]cccn1	395.7
C-C	methyl radical ([CH3]) + O=[C]c1cccnc1Br	349.4
C-Br	CC(=O)c1[c]nccc1 + bromine atom ([Br])	301.1